Geometry of C1C[C@H]2C[C@H]3CCC[C@@H]3C[C@H]2C1, C12H20, calculated (isolated molecules, Å, at the energy minimum)

32
C12H20
C 1.3337 -1.7592 2.2023
C 1.6598 -0.2669 2.4209
C 0.7355 0.4805 1.4604
C 1.2861 0.5147 0.0310
C 0.2082 0.9723 -0.9314
C 0.5387 1.0148 -2.4196
C -0.8409 0.9761 -3.1224
C -1.8593 0.5500 -2.0355
C -0.9956 0.0375 -0.8873
C -1.6136 -0.0057 0.4975
C -0.5661 -0.3342 1.5640
C -0.0788 -1.7930 1.5739
H 1.3737 -2.3116 3.1395
H 2.0612 -2.2201 1.5353
H 1.4226 0.0189 3.4470
H 2.7126 -0.0382 2.2530
H 0.5678 1.5111 1.7856
H 2.1615 1.1683 -0.0047
H 1.6258 -0.4840 -0.2660
H -0.1396 1.9675 -0.6197
H 1.1215 0.1275 -2.6788
H 1.1304 1.8852 -2.7012
H -0.8341 0.2731 -3.9541
H -1.0998 1.9501 -3.5348
H -2.4329 1.4144 -1.6927
H -2.5724 -0.1907 -2.3956
H -0.6317 -0.9630 -1.1544
H -2.4319 -0.7295 0.5430
H -2.0484 0.9764 0.7112
H -0.9964 -0.1234 2.5481
H -0.7647 -2.4331 2.1276
H -0.0329 -2.1856 0.5578

Rotational constants (GHz): 2.011, 0.643, 0.561